A distorted molecule, computed positions (Å) and forces (eV/Å, ±0.009). Atoms in the order of the SMILES, hydrogens last

N#C/C=C/c1ccc([N+](=O)[O-])cc1:

Energy above the relaxed shape: 1.001 eV

atom x y z Fx Fy Fz
N1 -2.285 -4.722 -1.745 2.723 3.894 1.925
C2 -1.613 -3.809 -1.310 -1.968 -3.597 -1.795
C3 -0.704 -2.764 -0.878 -1.131 -1.508 -0.437
C4 -1.207 -1.558 -0.648 -0.846 -0.267 -0.113
C5 -0.428 -0.443 -0.230 -1.170 4.780 0.561
C6 0.950 -0.379 -0.011 0.575 -4.744 -0.418
C7 1.634 0.702 0.425 1.167 1.910 0.676
C8 0.875 1.890 0.588 2.290 0.424 0.716
N9 1.699 3.087 1.120 -3.402 0.546 -0.081
O10 2.869 2.976 1.351 0.750 -0.211 -0.059
O11 0.998 4.105 1.330 1.197 -1.035 -0.279
C12 -0.496 2.022 0.405 1.471 -3.286 -0.846
C13 -1.142 0.844 -0.039 0.344 -1.032 0.366
H14 0.317 -3.035 -0.750 0.535 -0.128 -0.007
H15 -2.294 -1.462 -0.788 0.660 0.360 0.137
H16 1.497 -1.417 -0.098 -0.798 2.278 0.101
H17 2.760 0.664 0.680 -2.207 0.242 -0.556
H18 -0.996 2.898 0.610 -0.904 1.677 0.297
H19 -2.242 0.899 -0.122 0.715 -0.303 -0.186